**Proton affinities (calculated, isolated molecules, 298.15 K, from a machine-learned potential, ±0.5 kcal/mol)**

CSC(C)CCNC(C)=O

ion formed: atom; proton affinity (kcal/mol)
CSC(C)CCNC(C)=[OH+]: O; 222.6
C[SH+]C(C)CCNC(C)=O: S; 216.4

O=[N+]([O-])C(CO)CO

O=[N+]([O-])C(CO)C[OH2+]: O; 194.4

C=CCC=CCS(C)=O

C=CCC=CCS(C)=[OH+]: O; 216.2

NC=CC=C=O

[NH3+]C=CC=C=O: N; 209.3
NC=CC=C=[OH+]: O; 177.2